Geometry and vibrations (calculated, gas phase, Å, at the energy minimum)

**C=C(CO/C=C\[C@H]1CO1)[N+](=O)[O-], C7H9NO4**

21
C=C(CO/C=C\[C@H]1CO1)[N+](=O)[O-] C7H9NO4
C -1.37 -0.12 1.63
C -0.46 -1.04 1.93
C 0.88 -1.24 1.27
O 1.06 -0.31 0.22
C 0.45 -0.66 -0.95
C 0.15 0.25 -1.88
C 0.37 1.69 -1.71
C 0.50 2.58 -2.87
O -0.72 2.54 -2.13
N -0.74 -1.99 3.02
O -1.80 -1.92 3.61
O 0.15 -2.80 3.25
H -1.18 0.59 0.84
H -2.29 -0.07 2.18
H 1.68 -1.07 1.99
H 0.97 -2.26 0.91
H 0.26 -1.72 -1.08
H -0.29 -0.09 -2.80
H 0.84 2.00 -0.78
H 1.07 3.50 -2.78
H 0.45 2.15 -3.87

Vibrational wavenumbers, cm⁻¹: 19, 45, 52, 64, 101, 138, 229, 282, 310, 357, 362, 383, 441, 533, 568, 639, 674, 719, 774, 832, 833, 851, 881, 933, 937, 958, 973, 980, 1064, 1100, 1142, 1160, 1170, 1197, 1217, 1251, 1283, 1321, 1368, 1383, 1405, 1426, 1469, 1496, 1530, 1590, 1717, 1725, 3052, 3109, 3128, 3161, 3167, 3182, 3204, 3208, 3287
Zero-point energy: 100.6 kcal/mol
Entropy at 298.15 K (vibrations below 60 cm^-1 counted as 60): 458.4 J/(mol K)
Rotational constants (GHz): 2.685, 0.372, 0.342

**C=C(CO/C=C/[C@H]1CO1)c1ccc(Cl)cc1, C13H13ClO2**

29
C=C(CO/C=C/[C@H]1CO1)c1ccc(Cl)cc1 C13H13ClO2
C 0.74 -0.92 -2.90
C 0.17 -0.39 -1.81
C 1.04 0.02 -0.66
O 0.95 -0.98 0.36
C 1.65 -0.73 1.49
C 2.40 0.34 1.76
C 3.11 0.47 3.06
C 2.39 0.72 4.31
O 2.90 -0.58 4.00
C -1.29 -0.18 -1.70
C -2.06 0.07 -2.84
C -3.43 0.26 -2.75
C -4.04 0.23 -1.50
Cl -5.75 0.48 -1.37
C -3.30 -0.00 -0.35
C -1.92 -0.20 -0.46
H 0.16 -1.27 -3.74
H 1.82 -1.05 -2.95
H 2.08 0.12 -0.98
H 0.71 0.98 -0.25
H 1.55 -1.53 2.20
H 2.53 1.15 1.06
H 4.14 0.81 3.00
H 2.89 1.22 5.13
H 1.31 0.80 4.28
H -1.59 0.12 -3.81
H -4.03 0.46 -3.63
H -3.79 -0.03 0.61
H -1.35 -0.39 0.43

Vibrational wavenumbers, cm⁻¹: 21, 33, 42, 84, 98, 112, 129, 176, 184, 220, 258, 296, 316, 328, 415, 428, 442, 460, 501, 546, 607, 626, 644, 695, 718, 755, 792, 806, 816, 842, 855, 895, 939, 968, 972, 978, 984, 988, 1003, 1034, 1040, 1073, 1103, 1119, 1128, 1142, 1164, 1178, 1204, 1231, 1264, 1283, 1296, 1311, 1329, 1347, 1351, 1411, 1430, 1433, 1458, 1519, 1524, 1533, 1609, 1644, 1686, 1705, 3011, 3065, 3110, 3125, 3153, 3192, 3199, 3202, 3210, 3213, 3216, 3217, 3243
Zero-point energy: 143.9 kcal/mol
Entropy at 298.15 K (vibrations below 60 cm^-1 counted as 60): 522.2 J/(mol K)
Rotational constants (GHz): 0.878, 0.174, 0.150

**C=C(CO/C=C\[C@H]1CO1)c1ccc(Cl)cc1, C13H13ClO2**

29
C=C(CO/C=C\[C@H]1CO1)c1ccc(Cl)cc1 C13H13ClO2
C 0.64 -2.30 2.14
C 0.15 -1.85 0.98
C 0.46 -2.57 -0.31
O 0.82 -1.66 -1.35
C 1.94 -0.94 -1.07
C 2.00 0.37 -1.31
C 0.88 1.17 -1.83
C 0.67 2.55 -1.38
O 1.24 2.29 -2.66
C -0.70 -0.64 0.89
C -0.45 0.47 1.70
C -1.22 1.62 1.61
C -2.26 1.66 0.69
Cl -3.21 3.10 0.56
C -2.53 0.58 -0.13
C -1.75 -0.56 -0.04
H 1.29 -3.16 2.17
H 0.38 -1.83 3.08
H 1.26 -3.29 -0.14
H -0.41 -3.10 -0.69
H 2.77 -1.49 -0.65
H 2.94 0.89 -1.12
H 0.02 0.61 -2.18
H -0.33 2.96 -1.39
H 1.35 2.97 -0.65
H 0.38 0.44 2.39
H -1.01 2.47 2.24
H -3.34 0.64 -0.84
H -1.95 -1.39 -0.70

Vibrational wavenumbers, cm⁻¹: 30, 38, 50, 62, 81, 103, 120, 175, 201, 260, 277, 311, 327, 351, 382, 413, 435, 480, 499, 563, 605, 628, 641, 677, 719, 752, 778, 795, 838, 843, 847, 854, 929, 938, 946, 955, 964, 973, 981, 1034, 1042, 1094, 1114, 1118, 1127, 1139, 1153, 1166, 1189, 1201, 1240, 1279, 1294, 1304, 1326, 1348, 1362, 1384, 1427, 1452, 1467, 1502, 1526, 1532, 1611, 1643, 1685, 1718, 3026, 3099, 3103, 3145, 3148, 3176, 3190, 3193, 3198, 3201, 3211, 3213, 3238
Zero-point energy: 143.6 kcal/mol
Entropy at 298.15 K (vibrations below 60 cm^-1 counted as 60): 520.6 J/(mol K)
Rotational constants (GHz): 0.620, 0.382, 0.275

**C=C(CO/C=C/C=O)C(=O)O, C7H8O4**

19
C=C(CO/C=C/C=O)C(=O)O C7H8O4
C 1.27 -0.95 1.00
C 0.73 0.26 1.12
C -0.75 0.54 1.08
O -1.52 -0.62 0.77
C -1.62 -0.95 -0.52
C -1.03 -0.38 -1.59
C -1.31 -0.94 -2.90
O -0.83 -0.53 -3.94
C 1.55 1.48 1.34
O 1.07 2.58 1.44
O 2.87 1.24 1.41
H 2.34 -1.08 1.04
H 0.65 -1.82 0.84
H -0.97 1.34 0.38
H -1.09 0.86 2.06
H -2.28 -1.81 -0.65
H -0.34 0.45 -1.52
H -2.02 -1.79 -2.91
H 3.28 2.11 1.55

Vibrational wavenumbers, cm⁻¹: 32, 48, 78, 130, 153, 188, 211, 284, 328, 358, 396, 430, 519, 532, 587, 617, 650, 668, 827, 837, 840, 943, 979, 980, 999, 1019, 1054, 1143, 1168, 1226, 1259, 1279, 1315, 1364, 1391, 1430, 1436, 1455, 1499, 1677, 1695, 1747, 1789, 2912, 3069, 3124, 3172, 3186, 3219, 3272, 3777
Zero-point energy: 90.5 kcal/mol
Entropy at 298.15 K (vibrations below 60 cm^-1 counted as 60): 438.0 J/(mol K)
Rotational constants (GHz): 1.785, 0.549, 0.498

**C=C(CO/C=C\C=O)C(=O)O, C7H8O4**

19
C=C(CO/C=C\C=O)C(=O)O C7H8O4
C 1.53 -0.58 0.43
C 0.46 -0.59 1.22
C -0.96 -0.43 0.73
O -1.01 -0.20 -0.67
C -0.79 1.07 -1.05
C -0.64 1.43 -2.34
C -0.67 0.48 -3.44
O -0.53 0.80 -4.60
C 0.55 -0.78 2.69
O -0.41 -0.81 3.41
O 1.81 -0.91 3.14
H 1.43 -0.46 -0.64
H 2.52 -0.71 0.85
H -1.52 -1.34 0.91
H -1.45 0.38 1.26
H -0.74 1.80 -0.25
H -0.49 2.47 -2.57
H -0.83 -0.58 -3.17
H 1.74 -1.03 4.10

Vibrational wavenumbers, cm⁻¹: 28, 42, 61, 96, 140, 146, 210, 307, 338, 356, 389, 418, 477, 518, 586, 633, 655, 745, 794, 826, 840, 941, 961, 964, 984, 1022, 1057, 1113, 1160, 1180, 1246, 1262, 1326, 1386, 1394, 1432, 1453, 1461, 1498, 1680, 1692, 1735, 1789, 2972, 3050, 3122, 3151, 3172, 3222, 3270, 3778
Zero-point energy: 90.2 kcal/mol
Entropy at 298.15 K (vibrations below 60 cm^-1 counted as 60): 444.4 J/(mol K)
Rotational constants (GHz): 3.500, 0.417, 0.392

**C=C(CO/C=C/C=O)C(F)(F)F, C7H7F3O2**

19
C=C(CO/C=C/C=O)C(F)(F)F C7H7F3O2
C 1.48 2.26 0.09
C 1.37 1.05 0.62
C 0.33 0.04 0.25
O -0.53 0.60 -0.73
C -1.52 -0.18 -1.17
C -1.80 -1.44 -0.80
C -2.94 -2.10 -1.42
O -3.30 -3.24 -1.18
C 2.32 0.57 1.67
F 3.25 1.47 1.98
F 2.95 -0.54 1.28
F 1.67 0.26 2.81
H 0.78 2.59 -0.66
H 2.26 2.93 0.41
H 0.80 -0.86 -0.15
H -0.25 -0.25 1.13
H -2.12 0.33 -1.90
H -1.24 -2.00 -0.07
H -3.49 -1.49 -2.17

Vibrational wavenumbers, cm⁻¹: 22, 59, 67, 69, 149, 180, 187, 247, 251, 298, 366, 396, 430, 485, 538, 587, 603, 627, 695, 764, 822, 839, 971, 974, 978, 1018, 1022, 1059, 1157, 1171, 1174, 1223, 1253, 1280, 1284, 1360, 1367, 1432, 1451, 1455, 1513, 1677, 1725, 1750, 2916, 3027, 3071, 3182, 3191, 3222, 3280
Zero-point energy: 84.2 kcal/mol
Entropy at 298.15 K (vibrations below 60 cm^-1 counted as 60): 460.1 J/(mol K)
Rotational constants (GHz): 2.111, 0.352, 0.319